## Proton affinities (calculated, gas phase, 298.15 K, from a machine-learned potential, ±1.8 kJ/mol)

### O=[N+]([O-])C1CN1Cl

| ion formed | atom | proton affinity (kJ/mol) |
| --- | --- | --- |
| O=[N+]([O-])C1C[NH+]1Cl | N | 786 |

### O=[N+]([O-])N1CC1

| ion formed | atom | proton affinity (kJ/mol) |
| --- | --- | --- |
| O=[N+]([O-])[NH+]1CC1 | N | 807 |

### OB(O)N1CC1

| ion formed | atom | proton affinity (kJ/mol) |
| --- | --- | --- |
| OB(O)[NH+]1CC1 | N | 934 |
| OB([OH2+])N1CC1 | O | 783 |

### OCN1CC1C(F)(F)F

| ion formed | atom | proton affinity (kJ/mol) |
| --- | --- | --- |
| [OH2+]CN1CC1C(F)(F)F | O | 762 |

### ON1CC1

| ion formed | atom | proton affinity (kJ/mol) |
| --- | --- | --- |
| O[NH+]1CC1 | N | 865 |
| [OH2+]N1CC1 | O | 752 |

### SC1CN1Br

| ion formed | atom | proton affinity (kJ/mol) |
| --- | --- | --- |
| SC1C[NH+]1Br | N | 864 |
| [SH2+]C1CN1Br | S | 759 |

### SN1CC1

| ion formed | atom | proton affinity (kJ/mol) |
| --- | --- | --- |
| S[NH+]1CC1 | N | 887 |
| [SH2+]N1CC1 | S | 781 |

### c1cc(N2CC2)ccn1

| ion formed | atom | proton affinity (kJ/mol) |
| --- | --- | --- |
| c1cc(N2CC2)cc[nH+]1 | N | 973 |
| c1cc([NH+]2CC2)ccn1 | N | 891 |

### c1ccc(N2CC2)cc1

| ion formed | atom | proton affinity (kJ/mol) |
| --- | --- | --- |
| c1ccc([NH+]2CC2)cc1 | N | 926 |

### BrN1C=CCC1

| ion formed | atom | proton affinity (kJ/mol) |
| --- | --- | --- |
| Br[NH+]1C=CCC1 | N | 883 |

### C#CCN1C=CCC1

| ion formed | atom | proton affinity (kJ/mol) |
| --- | --- | --- |
| C#CC[NH+]1C=CCC1 | N | 929 |

### C1=CN(C2CCC2)CC1

| ion formed | atom | proton affinity (kJ/mol) |
| --- | --- | --- |
| C1=C[NH+](C2CCC2)CC1 | N | 953 |